Enthalpies of homolysis (calculated, isolated molecules, 298.15 K, ±0.5 kcal/mol):

**N#CC1CC(CN)OC1=O**

| bond | radicals formed | enthalpy of homolysis (kcal/mol) |
| --- | --- | --- |
| C-C | [C]#N + NCC1C[CH]C(=O)O1 | 110.6 |
| C-C | N#CC1C[CH]OC1=O + [CH2]N | 85.0 |
| C-N | [CH2]C1CC(C#N)C(=O)O1 + [NH2] (amino radical) | 88.9 |
| C-H | N#C[C]1CC(CN)OC1=O + [H] (hydrogen atom) | 88.0 |
| C-H | N#CC1[CH]C(CN)OC1=O + [H] (hydrogen atom) | 100.8 |
| C-H | N#CC1C[C](CN)OC1=O + [H] (hydrogen atom) | 98.5 |
| C-H | N#CC1CC([CH]N)OC1=O + [H] (hydrogen atom) | 92.6 |
| N-H | N#CC1CC(C[NH])OC1=O + [H] (hydrogen atom) | 100.9 |

**CN(C)CF**

| bond | radicals formed | enthalpy of homolysis (kcal/mol) |
| --- | --- | --- |
| C-N | [CH3] (methyl radical) + C[N]CF | 82.7 |
| C-N | C[N]C + [CH2]F | 88.2 |
| C-F | [CH2]N(C)C + [F] (fluorine atom) | 111.1 |
| C-H | [CH2]N(C)CF + [H] (hydrogen atom) | 94.4 |
| C-H | CN(C)[CH]F + [H] (hydrogen atom) | 98.3 |

**N#CCC(Br)CCc1ccc(Cl)cc1**

| bond | radicals formed | enthalpy of homolysis (kcal/mol) |
| --- | --- | --- |
| C-C | [C]#N + [CH2]C(Br)CCc1ccc(Cl)cc1 | 117.5 |
| C-C | [CH2]C#N + Clc1ccc(CC[CH]Br)cc1 | 81.9 |
| C-Br | N#CC[CH]CCc1ccc(Cl)cc1 + [Br] (bromine atom) | 71.9 |
| C-C | N#CC[CH]Br + [CH2]Cc1ccc(Cl)cc1 | 92.4 |
| C-C | [CH2]C(Br)CC#N + [CH2]c1ccc(Cl)cc1 | 77.2 |
| C-C | [CH2]CC(Br)CC#N + Clc1cc[c]cc1 | 104.8 |
| C-Cl | N#CCC(Br)CCc1cc[c]cc1 + [Cl] (chlorine atom) | 97.1 |
| C-H | N#C[CH]C(Br)CCc1ccc(Cl)cc1 + [H] (hydrogen atom) | 93.1 |
| C-H | N#CC[C](Br)CCc1ccc(Cl)cc1 + [H] (hydrogen atom) | 97.1 |
| C-H | N#CCC(Br)[CH]Cc1ccc(Cl)cc1 + [H] (hydrogen atom) | 98.8 |
| C-H | N#CCC(Br)C[CH]c1ccc(Cl)cc1 + [H] (hydrogen atom) | 88.5 |
| C-H | N#CCC(Br)CCc1[c]cc(Cl)cc1 + [H] (hydrogen atom) | 112.8 |
| C-H | N#CCC(Br)CCc1c[c]c(Cl)cc1 + [H] (hydrogen atom) | 114.5 |